## Computed bond lengths and angles of CS(=O)(=O)CCCCC(F)(F)F (gas phase, atoms numbered as in the SMILES, hydrogens last)

bond    length (Å)
C1-S2   1.766
S2=O3   1.435
S2=O4   1.438
S2-C5   1.778
C5-C6   1.527
C6-C7   1.529
C7-C8   1.526
C8-C9   1.502
C9-F10  1.340
C9-F11  1.338
C9-F12  1.347
C1-H13  1.086
C1-H14  1.087
C1-H15  1.086
C5-H16  1.089
C5-H17  1.090
C6-H18  1.090
C6-H19  1.090
C7-H20  1.090
C7-H21  1.089
C8-H22  1.089
C8-H23  1.089

angle       value (degrees)
C1-S2-O3    108.2
C1-S2-O4    107.6
C1-S2-C5    103.5
O3-S2-O4    119.6
O3-S2-C5    108.2
O4-S2-C5    108.6
S2-C5-C6    111.9
C5-C6-C7    116.0
C6-C7-C8    116.5
C7-C8-C9    114.7
C8-C9-F10   112.3
C8-C9-F11   111.4
C8-C9-F12   112.4
F10-C9-F11  107.1